# Torsional profiles of Fc1ccc(CCBr)cc1, computed (gas phase, the rest relaxed at each angle, atoms numbered as in the SMILES, hydrogens last, machine-learned potential, ±0.1 kcal/mol)

C4-C5-C6-C7 angle (degrees),relative energy (kcal/mol)
-165,1.3
-150,1.1
-135,0.8
-120,0.3
-105,0.0
-90,0.1
-75,0.0
-60,0.3
-45,0.8
-30,1.2
-15,1.3
0,1.5
15,1.3
30,1.2
45,0.8
60,0.3
75,0.0
90,0.1
105,0.0
120,0.3
135,0.8
150,1.1
165,1.3
180,1.5